Conformers of NS(=O)(=O)[C@@H]1SCS[C@H]2CCCC[C@@H]21 (computed, isolated molecules, atoms numbered as in the SMILES, hydrogens last, ±0.1 kcal/mol)

conformer: shape | ΔE (kcal/mol)
- 1: H15-N1-S2-O3 169°; N1-S2-C5-S6 -49°; S2 on C5 axial; C10 on C9 equatorial; C13 on C14 equatorial; S8 on C9 equatorial; C5 on C14 equatorial | 0.00
- 2: H15-N1-S2-O3 -25°; N1-S2-C5-S6 -54°; S2 on C5 axial; C10 on C9 equatorial; C13 on C14 equatorial; S8 on C9 equatorial; C5 on C14 equatorial | 0.32
- 3: H15-N1-S2-O3 10°; N1-S2-C5-S6 -152°; S2 on C5 axial; C10 on C9 equatorial; C13 on C14 equatorial; S8 on C9 equatorial; C5 on C14 equatorial | 3.63
- 4: H15-N1-S2-O3 40°; N1-S2-C5-S6 -52° | 4.97
- 5: H15-N1-S2-O3 171°; N1-S2-C5-S6 -54° | 5.10